Calculated positions (Å), relaxed molecules. Atoms in the order of the SMILES, hydrogens last

C[Si](C)(C)C[C@@H](O)c1ccc(Cl)cc1:

Bonds of each atom but hydrogen, with their lengths:
C1: Si2 1.867, H15 1.092, H16 1.091, H17 1.091
Si2: C1 1.867, C3 1.869, C4 1.871, C5 1.885
C3: Si2 1.869, H18 1.090, H19 1.090, H20 1.092
C4: Si2 1.871, H21 1.091, H22 1.091, H23 1.091
C5: Si2 1.885, C6 1.519, H24 1.093, H25 1.095
C6: C5 1.519, O7 1.428, C8 1.509, H26 1.096
O7: C6 1.428, H27 0.960
C8: C6 1.509, C9 1.391, C14 1.396
C9: C8 1.391, C10 1.391, H28 1.082
C10: C9 1.391, C11 1.386, H29 1.080
C11: C10 1.386, Cl12 1.732, C13 1.391
Cl12: C11 1.732
C13: C11 1.391, C14 1.387, H30 1.080
C14: C8 1.396, C13 1.387, H31 1.081

31
C[Si](C)(C)C[C@@H](O)c1ccc(Cl)cc1
C 2.802 1.273 -1.855
Si 1.331 0.336 -1.188
C -0.216 1.334 -1.508
C 1.211 -1.323 -2.044
C 1.632 0.084 0.656
C 0.750 -0.913 1.388
O 1.204 -0.942 2.742
C -0.714 -0.553 1.314
C -1.614 -1.359 0.624
C -2.954 -1.003 0.506
C -3.390 0.172 1.098
Cl -5.054 0.633 0.958
C -2.516 0.985 1.813
C -1.183 0.615 1.917
H 3.729 0.714 -1.712
H 2.690 1.466 -2.923
H 2.915 2.236 -1.355
H -0.189 2.279 -0.965
H -1.121 0.804 -1.210
H -0.297 1.565 -2.572
H 1.144 -1.195 -3.125
H 0.327 -1.878 -1.725
H 2.087 -1.939 -1.835
H 2.670 -0.234 0.786
H 1.547 1.053 1.158
H 0.879 -1.904 0.939
H 0.628 -1.530 3.237
H -1.268 -2.276 0.165
H -3.652 -1.626 -0.034
H -2.881 1.890 2.275
H -0.496 1.237 2.474

C=C[C@@H](O/C=C/CC#N)c1ccco1:

Bonds of each atom but hydrogen, with their lengths:
C1: C2 1.330, H15 1.081, H16 1.080
C2: C1 1.330, C3 1.496, H17 1.083
C3: C2 1.496, O4 1.430, C10 1.495, H18 1.094
O4: C3 1.430, C5 1.353
C5: O4 1.353, C6 1.333, H19 1.083
C6: C5 1.333, C7 1.503, H20 1.081
C7: C6 1.503, C8 1.468, H21 1.089, H22 1.091
C8: C7 1.468, N9 1.155
N9: C8 1.155
C10: C3 1.495, C11 1.356, O14 1.363
C11: C10 1.356, C12 1.433, H23 1.075
C12: C11 1.433, C13 1.354, H24 1.074
C13: C12 1.354, O14 1.362, H25 1.072
O14: C10 1.363, C13 1.362

25
C=C[C@@H](O/C=C/CC#N)c1ccco1
C -0.258 0.084 3.779
C -0.300 0.805 2.662
C -0.328 0.191 1.298
O -1.477 0.727 0.637
C -1.839 0.141 -0.527
C -1.262 -0.887 -1.150
C -1.834 -1.414 -2.436
C -0.871 -1.328 -3.541
N -0.102 -1.267 -4.401
C 0.915 0.494 0.524
C 1.377 1.607 -0.097
C 2.642 1.248 -0.666
C 2.847 -0.050 -0.340
O 1.801 -0.532 0.387
H -0.209 0.556 4.750
H -0.266 -0.996 3.750
H -0.289 1.888 2.690
H -0.423 -0.895 1.386
H -2.718 0.626 -0.932
H -0.365 -1.361 -0.778
H -2.726 -0.855 -2.716
H -2.125 -2.461 -2.338
H 0.872 2.554 -0.157
H 3.300 1.871 -1.243
H 3.638 -0.746 -0.540